Bond strengths (calculated, gas phase, 298.15 K, some bonds left out, machine-learned potential, ±1.9 kJ/mol):

C=C(C)NC(N)=S

| bond | radicals formed | bond dissociation enthalpy (kJ/mol) |
| --- | --- | --- |
| C-C | C=[C]NC(N)=S + [CH3] | 406.5 |
| C-N | C=[C]C + [NH]C(N)=S | 382.9 |
| C-N | C=C(C)[NH] + N[C]=S | 322.5 |
| C-N | C=C(C)N[C]=S + [NH2] | 380.9 |
| C-H | [CH]=C(C)NC(N)=S + [H] | 462.6 |
| C-H | [CH2]C(=C)NC(N)=S + [H] | 376.0 |
| N-H | C=C(C)[N]C(N)=S + [H] | 374.4 |
| N-H | C=C(C)NC([NH])=S + [H] | 405.4 |

CC(C#N)C1CC1

| bond | radicals formed | bond dissociation enthalpy (kJ/mol) |
| --- | --- | --- |
| C-C | [CH3] + N#C[CH]C1CC1 | 330.2 |
| C-C | C[CH]C1CC1 + [C]#N | 492.9 |
| C-C | C[CH]C#N + [CH]1CC1 | 378.8 |
| C-H | [CH2]C(C#N)C1CC1 + [H] | 433.2 |
| C-H | C[C](C#N)C1CC1 + [H] | 366.3 |
| C-H | CC(C#N)[C]1CC1 + [H] | 448.9 |
| C-H | CC(C#N)C1[CH]C1 + [H] | 456.4 |

CCCC(C)CSC

| bond | radicals formed | bond dissociation enthalpy (kJ/mol) |
| --- | --- | --- |
| C-C | [CH3] + [CH2]CC(C)CSC | 371.4 |
| C-C | [CH2]C + [CH2]C(C)CSC | 369.6 |
| C-C | [CH2]CC + C[CH]CSC | 359.6 |
| C-C | CCC[CH]CSC + [CH3] | 362.9 |
| C-C | C[CH]CCC + [CH2]SC | 334.7 |
| C-S | [CH2]C(C)CCC + C[S] | 305.6 |
| C-S | CCCC(C)C[S] + [CH3] | 304.6 |
| C-H | [CH2]CCC(C)CSC + [H] | 424.3 |
| C-H | C[CH]CC(C)CSC + [H] | 410.7 |
| C-H | CC[CH]C(C)CSC + [H] | 414.6 |
| C-H | CCC[C](C)CSC + [H] | 400.1 |
| C-H | [CH2]C(CCC)CSC + [H] | 424.1 |
| C-H | CCCC(C)[CH]SC + [H] | 390.6 |
| C-H | [CH2]SCC(C)CCC + [H] | 389.9 |

C=CCCC=NC

| bond | radicals formed | bond dissociation enthalpy (kJ/mol) |
| --- | --- | --- |
| C-C | [CH]=C + [CH2]CC=NC | 422.6 |
| C-C | [CH2]C=C + [CH2]C=NC | 266.9 |
| C-C | [CH2]CC=C + [CH]=NC | 377.2 |
| C-N | C=CCCC=[N] + [CH3] | 311.6 |
| C-H | [CH]=CCCC=NC + [H] | 466.6 |
| C-H | C=[C]CCC=NC + [H] | 450.2 |
| C-H | C=C[CH]CC=NC + [H] | 357.9 |
| C-H | C=CC[CH]C=NC + [H] | 367.0 |
| C-H | C=CCC[C]=NC + [H] | 404.1 |
| C-H | [CH2]N=CCCC=C + [H] | 374.6 |

NC(S)C(=O)OCCO

| bond | radicals formed | bond dissociation enthalpy (kJ/mol) |
| --- | --- | --- |
| C-N | [NH2] + O=C([CH]S)OCCO | 310.1 |
| C-S | N[CH]C(=O)OCCO + [SH] | 232.9 |
| C-C | N[CH]S + O=[C]OCCO | 347.4 |
| C-O | NC(S)[C]=O + [O]CCO | 421.8 |
| C-C | [CH2]OC(=O)C(N)S + [CH2]O | 370.2 |
| C-O | [CH2]COC(=O)C(N)S + [OH] | 399.7 |
| N-H | [NH]C(S)C(=O)OCCO + [H] | 425.7 |
| C-H | N[C](S)C(=O)OCCO + [H] | 328.9 |
| S-H | NC([S])C(=O)OCCO + [H] | 369.8 |
| C-H | NC(S)C(=O)O[CH]CO + [H] | 418.3 |
| C-H | NC(S)C(=O)OC[CH]O + [H] | 382.4 |
| O-H | NC(S)C(=O)OCC[O] + [H] | 447.7 |

FC[SiH3]

| bond | radicals formed | bond dissociation enthalpy (kJ/mol) |
| --- | --- | --- |
| C-F | [F] + [CH2][SiH3] | 434.3 |
| C-Si | [CH2]F + [SiH3] | 342.5 |
| C-H | F[CH][SiH3] + [H] | 395.9 |
| Si-H | FC[SiH2] + [H] | 386.4 |

[N-]=[N+]=NC(=O)C=CCO

| bond | radicals formed | bond dissociation enthalpy (kJ/mol) |
| --- | --- | --- |
| C-N | [N]=[N+]=[N-] + O=[C]C=CCO | 327.6 |
| C-C | [N-]=[N+]=N[C]=O + [CH]=CCO | 430.5 |
| C-C | [CH]=CC(=O)N=[N+]=[N-] + [CH2]O | 415.6 |
| C-O | [CH2]C=CC(=O)N=[N+]=[N-] + [OH] | 320.5 |
| C-H | [N-]=[N+]=NC(=O)[C]=CCO + [H] | 469.9 |
| C-H | [N-]=[N+]=NC(=O)C=[C]CO + [H] | 450.3 |
| C-H | [N-]=[N+]=NC(=O)C=C[CH]O + [H] | 288.3 |
| O-H | [N-]=[N+]=NC(=O)C=CC[O] + [H] | 442.2 |

CCN=CCC(C)=O

| bond | radicals formed | bond dissociation enthalpy (kJ/mol) |
| --- | --- | --- |
| C-C | [CH3] + [CH2]N=CCC(C)=O | 327.8 |
| C-N | [CH2]C + CC(=O)CC=[N] | 315.4 |
| C-C | [CH]=NCC + [CH2]C(C)=O | 350.1 |
| C-C | [CH2]C=NCC + C[C]=O | 300.7 |
| C-C | CCN=CC[C]=O + [CH3] | 354.3 |
| C-H | [CH2]CN=CCC(C)=O + [H] | 427.9 |
| C-H | C[CH]N=CCC(C)=O + [H] | 356.7 |
| C-H | CCN=[C]CC(C)=O + [H] | 408.1 |
| C-H | CCN=C[CH]C(C)=O + [H] | 354.3 |
| C-H | [CH2]C(=O)CC=NCC + [H] | 402.0 |